# Torsional profiles (calculated, gas phase, the rest relaxed at each angle, atoms numbered as in the SMILES, hydrogens last, from a machine-learned potential, ±0.1 kcal/mol)

## CN(C)CC=N

| N2-C4-C5-N6 angle (degrees) | relative energy (kcal/mol) |
| --- | --- |
| 0 | 2.2 |
| 30 | 3.3 |
| 60 | 3.8 |
| 90 | 1.4 |
| 120 | 0.1 |
| 150 | 0.3 |
| 180 | 1.4 |
| 210 | 0.3 |
| 240 | 0.1 |
| 270 | 1.4 |
| 300 | 3.8 |
| 330 | 3.3 |

## C=C(C)[C@@H]1CC=CCC1

| C1-C2-C4-C5 angle (degrees) | relative energy (kcal/mol) |
| --- | --- |
| 0 | 0.5 |
| 30 | 0.5 |
| 60 | 1.2 |
| 90 | 0.6 |
| 120 | 0.1 |
| 150 | 1.8 |
| 180 | 3.3 |
| 210 | 1.2 |
| 240 | 0.1 |
| 270 | 0.5 |
| 300 | 2.8 |
| 330 | 2.1 |